Computed conformers (gas phase, atoms numbered as in the SMILES, hydrogens last, ±0.1 kcal/mol)

**C#C[C@@H]1NC[C@@H]2SCC[C@@H](C(=O)NC3CCC3)[C@@H]2N1**

conformer: shape | relative energy (kcal/mol)
1: C9-C10-C11-O12 -3°; C10-C11-N13-C14 -177°; C11-N13-C14-C15 117°; hydrogen bond N13-H···N19 2.14 Å | 0.00
2: C9-C10-C11-O12 85°; C10-C11-N13-C14 176°; C11-N13-C14-C15 -74°; C2 on C3 equatorial; S7 on C6 axial; C10 on C18 equatorial; C5 on C6 equatorial; C11 on C10 axial; N19 on C18 axial | 3.05
3: C9-C10-C11-O12 115°; C10-C11-N13-C14 -179°; C11-N13-C14-C15 175°; C2 on C3 equatorial; S7 on C6 axial; C10 on C18 equatorial; C5 on C6 equatorial; C11 on C10 axial; N19 on C18 axial | 3.33
4: C9-C10-C11-O12 13°; C10-C11-N13-C14 177°; C11-N13-C14-C15 172°; C2 on C3 equatorial; S7 on C6 axial; C10 on C18 equatorial; C5 on C6 equatorial; C11 on C10 axial; N19 on C18 axial | 3.55

**C#C[C@@H]1NC[C@@H]2SCC[C@@H](C(=O)NC3CCC3)[C@H]2N1**

1: C9-C10-C11-O12 -25°; C10-C11-N13-C14 -179°; C11-N13-C14-C15 54°; C2 on C3 axial; S7 on C6 equatorial; C10 on C18 equatorial; C5 on C6 equatorial; C11 on C10 axial; N19 on C18 equatorial; hydrogen bond N13-H···N19 1.95 Å | 0.00
2: C9-C10-C11-O12 60°; C10-C11-N13-C14 -179°; C11-N13-C14-C15 -125°; C2 on C3 axial; S7 on C6 equatorial; C10 on C18 equatorial; C5 on C6 equatorial; C11 on C10 axial; N19 on C18 equatorial | 3.33
3: C9-C10-C11-O12 12°; C10-C11-N13-C14 -176°; C11-N13-C14-C15 -140°; hydrogen bond N13-H···N19 2.18 Å | 4.13
4: C9-C10-C11-O12 4°; C10-C11-N13-C14 178°; C11-N13-C14-C15 75°; hydrogen bond N13-H···N19 2.13 Å | 5.84
5: C9-C10-C11-O12 59°; C10-C11-N13-C14 -5°; C11-N13-C14-C15 -178°; C2 on C3 axial; S7 on C6 equatorial; C10 on C18 equatorial; C5 on C6 equatorial; C11 on C10 axial; N19 on C18 equatorial | 6.27